Acidities of NCc1ccc2c(Cl)c[nH]c2c1 (computed, isolated molecules, 298.15 K, from a machine-learned potential, ±2 kJ/mol):

ion formed: atom | deprotonation enthalpy (kJ/mol)
- NCc1ccc2c(Cl)c[n-]c2c1: N | 1423.2
- [NH-]Cc1ccc2c(Cl)c[nH]c2c1: N | 1618.0